Proton affinities (calculated, isolated molecules, 298.15 K, ±0.02 eV):

**CCCOC(=O)CC**

{"ion_formed": "CCCOC(=[OH+])CC", "atom": "O", "proton_affinity_ev": 8.715}
{"ion_formed": "CCC[OH+]C(=O)CC", "atom": "O", "proton_affinity_ev": 7.958}

**CCCOC(=O)CC=O**

{"ion_formed": "CCCOC(=[OH+])CC=O", "atom": "O", "proton_affinity_ev": 8.948}

**CCCOC(=O)CCN**

{"ion_formed": "CCCOC(=O)CC[NH3+]", "atom": "N", "proton_affinity_ev": 9.838}

**CCCOC(=O)CF**

{"ion_formed": "CCCOC(=[OH+])CF", "atom": "O", "proton_affinity_ev": 8.536}
{"ion_formed": "CCC[OH+]C(=O)CF", "atom": "O", "proton_affinity_ev": 7.752}